# Computed electron affinities of radicals (isolated molecules, 298.15 K, machine-learned potential, ±0.5 kcal/mol)

{"radical": "[CH2]C(=O)N1CCN(Cl)CC1", "anion": "[CH2-]C(=O)N1CCN(Cl)CC1", "electron_affinity_kcal_per_mol": 44.2}
{"radical": "[CH2]C(=O)N1CCN(N(C)C)CC1", "anion": "[CH2-]C(=O)N1CCN(N(C)C)CC1", "electron_affinity_kcal_per_mol": 39.2}
{"radical": "[CH2]C(=O)N1CCN(N)CC1", "anion": "[CH2-]C(=O)N1CCN(N)CC1", "electron_affinity_kcal_per_mol": 40.1}
{"radical": "CC(=O)N1CCN([NH])CC1", "anion": "CC(=O)N1CCN([NH-])CC1", "electron_affinity_kcal_per_mol": 11.7}